Calculated conformers (gas phase, atoms numbered as in the SMILES, hydrogens last, from a machine-learned potential, ±0.1 kcal/mol)

CS[C@@H]1C[C@@H]2C[C@H](F)C[C@@H]2CCN1

conformer  shape              energy above the lowest (kcal/mol)
1          C1-S2-C3-C4 -172°  0.00
2          C1-S2-C3-C4 -175°  0.75
3          C1-S2-C3-C4 56°    0.88
4          C1-S2-C3-C4 -61°   1.81
5          C1-S2-C3-C4 -81°   2.12

CS[C@@H]1C[C@@H]2C[C@H](F)C[C@H]2CCN1

conformer  shape              energy above the lowest (kcal/mol)
1          C1-S2-C3-C4 -169°  0.00
2          C1-S2-C3-C4 62°    1.33
3          C1-S2-C3-C4 -63°   1.45
4          C1-S2-C3-C4 -171°  1.60
5          C1-S2-C3-C4 60°    2.69

CS[C@@H]1C[C@@H]2C[C@@](NC(=O)Nc3cnc[nH]3)(S(N)(=O)=O)C[C@H]2CS1

conformer  shape                                                                                                                                                                                                                                 energy above the lowest (kcal/mol)
1          C1-S2-C3-C4 56°; C6-C7-N8-C9 25°; C7-N8-C9-O10 -142°; N8-C9-N11-C12 -177°; C9-N11-C12-C13 175°; S2 on C3 equatorial; C6 on C5 equatorial; C21 on C22 equatorial; hydrogen bond N11-H···O19 1.89 Å; hydrogen bond N16-H···O10 2.05 Å   0.00
2          C1-S2-C3-C4 57°; C6-C7-N8-C9 -179°; C7-N8-C9-O10 9°; N8-C9-N11-C12 -180°; C9-N11-C12-C13 -177°; S2 on C3 equatorial; C6 on C5 equatorial; C21 on C22 equatorial; hydrogen bond N16-H···O10 2.07 Å; hydrogen bond N18-H···O10 1.98 Å   1.00
3          C1-S2-C3-C4 -166°; C6-C7-N8-C9 27°; C7-N8-C9-O10 -155°; N8-C9-N11-C12 -178°; C9-N11-C12-C13 176°; S2 on C3 equatorial; C6 on C5 equatorial; C21 on C22 equatorial; hydrogen bond N16-H···O10 2.04 Å                                   1.98
4          C1-S2-C3-C4 56°; C6-C7-N8-C9 25°; C7-N8-C9-O10 -152°; N8-C9-N11-C12 -177°; C9-N11-C12-C13 175°; S2 on C3 equatorial; C6 on C5 equatorial; C21 on C22 equatorial; hydrogen bond N16-H···O10 2.04 Å                                     2.33
5          C1-S2-C3-C4 57°; C6-C7-N8-C9 -154°; C7-N8-C9-O10 152°; N8-C9-N11-C12 176°; C9-N11-C12-C13 -177°; S2 on C3 equatorial; C6 on C5 equatorial; C21 on C22 equatorial; hydrogen bond N11-H···O19 1.89 Å; hydrogen bond N16-H···O10 2.04 Å  2.65

CS[C@@H]1C[C@@H]2C[C@](NC(=O)Nc3cnc[nH]3)(S(N)(=O)=O)C[C@@H]2CS1

conformer  shape                                                                                                                                                                 energy above the lowest (kcal/mol)
1          C1-S2-C3-C4 -174°; C6-C7-N8-C9 -27°; C7-N8-C9-O10 138°; N8-C9-N11-C12 177°; C9-N11-C12-C13 -177°; hydrogen bond N11-H···O20 1.89 Å; hydrogen bond N16-H···O10 2.05 Å  0.00
2          C1-S2-C3-C4 68°; C6-C7-N8-C9 -68°; C7-N8-C9-O10 10°; N8-C9-N11-C12 179°; C9-N11-C12-C13 -173°; hydrogen bond N16-H···O10 2.08 Å; hydrogen bond N18-H···O10 2.13 Å     2.28
3          C1-S2-C3-C4 -79°; C6-C7-N8-C9 175°; C7-N8-C9-O10 -9°; N8-C9-N11-C12 179°; C9-N11-C12-C13 179°; hydrogen bond N16-H···O10 2.07 Å; hydrogen bond N18-H···O10 2.02 Å     4.21
4          C1-S2-C3-C4 -76°; C6-C7-N8-C9 -42°; C7-N8-C9-O10 40°; N8-C9-N11-C12 -173°; C9-N11-C12-C13 177°; hydrogen bond N16-H···O10 2.04 Å                                      5.01
5          C1-S2-C3-C4 70°; C6-C7-N8-C9 -46°; C7-N8-C9-O10 24°; N8-C9-N11-C12 -172°; C9-N11-C12-C13 175°; hydrogen bond N16-H···O10 2.04 Å                                       5.75